# Calculated conformers (isolated molecules, atoms numbered as in the SMILES, hydrogens last, machine-learned potential, ±0.4 kJ/mol)

## C=C[C@@H](S/C=C/C(C)C)C(=C)C

conformer  shape                                                                                          ΔE (kJ/mol)
1          C1-C2-C3-S4 -140°; C2-C3-S4-C5 -176°; C3-S4-C5-C6 -140°; C5-C6-C7-C8 116°; C2-C3-C10-C11 110°  0.00
2          C1-C2-C3-S4 1°; C2-C3-S4-C5 77°; C3-S4-C5-C6 143°; C5-C6-C7-C8 121°; C2-C3-C10-C11 -19°        0.09
3          C1-C2-C3-S4 116°; C2-C3-S4-C5 -61°; C3-S4-C5-C6 -137°; C5-C6-C7-C8 115°; C2-C3-C10-C11 128°    0.68
4          C1-C2-C3-S4 1°; C2-C3-S4-C5 72°; C3-S4-C5-C6 168°; C5-C6-C7-C8 1°; C2-C3-C10-C11 -21°          1.81
5          C1-C2-C3-S4 116°; C2-C3-S4-C5 -63°; C3-S4-C5-C6 135°; C5-C6-C7-C8 120°; C2-C3-C10-C11 126°     2.02

## COC[C@@H](C#N)C(=O)O

conformer  shape                                                                      ΔE (kJ/mol)
1          C1-O2-C3-C4 172°; O2-C3-C4-C5 173°; C3-C4-C7-O8 -38°; C4-C7-O9-H16 178°    0.00
2          C1-O2-C3-C4 175°; O2-C3-C4-C5 -179°; C3-C4-C7-O8 127°; C4-C7-O9-H16 -179°  1.77
3          C1-O2-C3-C4 -179°; O2-C3-C4-C5 -64°; C3-C4-C7-O8 51°; C4-C7-O9-H16 -179°   2.30
4          C1-O2-C3-C4 178°; O2-C3-C4-C5 -68°; C3-C4-C7-O8 -126°; C4-C7-O9-H16 -180°  4.34
5          C1-O2-C3-C4 73°; O2-C3-C4-C5 -84°; C3-C4-C7-O8 -109°; C4-C7-O9-H16 -176°   5.13

## C#C[C@@H]1N[C@@H]1CC(=O)O

conformer  shape                                                    ΔE (kJ/mol)
1          N4-C5-C6-C7 87°; C5-C6-C7-O8 13°; C6-C7-O9-H16 -179°     0.00
2          N4-C5-C6-C7 -159°; C5-C6-C7-O8 -8°; C6-C7-O9-H16 179°    0.69
3          N4-C5-C6-C7 -164°; C5-C6-C7-O8 -5°; C6-C7-O9-H16 180°    1.18
4          N4-C5-C6-C7 78°; C5-C6-C7-O8 -145°; C6-C7-O9-H16 179°    5.11
5          N4-C5-C6-C7 -151°; C5-C6-C7-O8 164°; C6-C7-O9-H16 -179°  5.78

## C#C[C@@](N)(C#N)CCC(=O)O

conformer  shape                                                                                                                          ΔE (kJ/mol)
1          C2-C3-N4-H13 61°; C2-C3-C7-C8 68°; C3-C7-C8-C9 84°; C7-C8-C9-O10 19°; C8-C9-O11-H19 -178°                                      0.00
2          C2-C3-N4-H13 176°; C2-C3-C7-C8 -60°; C3-C7-C8-C9 -179°; C7-C8-C9-O10 5°; C8-C9-O11-H19 -179°                                   3.86
3          C2-C3-N4-H13 62°; C2-C3-C7-C8 -175°; C3-C7-C8-C9 -174°; C7-C8-C9-O10 4°; C8-C9-O11-H19 -180°                                   5.63
4          C2-C3-N4-H13 51°; C2-C3-C7-C8 -177°; C3-C7-C8-C9 -76°; C7-C8-C9-O10 105°; C8-C9-O11-H19 178°; hydrogen bond N4-H···O10 2.24 Å  8.14
5          C2-C3-N4-H13 66°; C2-C3-C7-C8 64°; C3-C7-C8-C9 -176°; C7-C8-C9-O10 3°; C8-C9-O11-H19 -180°                                     10.41

## CC(=O)/C=C\C(=O)OCc1ccc(Cl)cc1

conformer  shape                                                                                        ΔE (kJ/mol)
1          C1-C2-C4-C5 79°; C4-C5-C6-O7 4°; C5-C6-O8-C9 179°; C6-O8-C9-C10 -81°; O8-C9-C10-C11 102°     0.00
2          C1-C2-C4-C5 72°; C4-C5-C6-O7 -155°; C5-C6-O8-C9 -176°; C6-O8-C9-C10 91°; O8-C9-C10-C11 91°   1.77
3          C1-C2-C4-C5 96°; C4-C5-C6-O7 166°; C5-C6-O8-C9 171°; C6-O8-C9-C10 -76°; O8-C9-C10-C11 129°   2.31
4          C1-C2-C4-C5 168°; C4-C5-C6-O7 110°; C5-C6-O8-C9 172°; C6-O8-C9-C10 -162°; O8-C9-C10-C11 68°  3.56
5          C1-C2-C4-C5 84°; C4-C5-C6-O7 -4°; C5-C6-O8-C9 -178°; C6-O8-C9-C10 -179°; O8-C9-C10-C11 107°  3.91

## CC[C@@H](OC(C)=O)N(C)C

conformer  shape                                                                     ΔE (kJ/mol)
1          C1-C2-C3-O4 -180°; C2-C3-O4-C5 -87°; C3-O4-C5-C6 -179°; C2-C3-N8-C9 173°  0.00
2          C1-C2-C3-O4 69°; C2-C3-O4-C5 -129°; C3-O4-C5-C6 -176°; C2-C3-N8-C9 174°   0.43
3          C1-C2-C3-O4 -26°; C2-C3-O4-C5 -76°; C3-O4-C5-C6 -179°; C2-C3-N8-C9 -57°   11.35
4          C1-C2-C3-O4 -64°; C2-C3-O4-C5 -84°; C3-O4-C5-C6 -180°; C2-C3-N8-C9 57°    15.05